Calculated enthalpies of homolysis (isolated molecules, 298.15 K, ±2 kJ/mol)

**C#CCC(O)(C#N)CC1CCC1**

bond: radicals formed | enthalpy of homolysis (kJ/mol)
- C-C: [C]#C + [CH2]C(O)(C#N)CC1CCC1 | 531
- C-C: C#C[CH2] + N#C[C](O)CC1CCC1 | 278
- C-O: C#CC[C](C#N)CC1CCC1 + hydroxyl radical ([OH]) | 363
- C-C: C#CC[C](O)CC1CCC1 + [C]#N | 473
- C-C: C#CC[C](O)C#N + [CH2]C1CCC1 | 332
- C-C: C#CCC([CH2])(O)C#N + [CH]1CCC1 | 390
- C-H: [C]#CCC(O)(C#N)CC1CCC1 + hydrogen atom ([H]) | 559
- C-H: C#C[CH]C(O)(C#N)CC1CCC1 + hydrogen atom ([H]) | 384
- O-H: C#CCC([O])(C#N)CC1CCC1 + hydrogen atom ([H]) | 454
- C-H: C#CCC(O)(C#N)[CH]C1CCC1 + hydrogen atom ([H]) | 419
- C-H: C#CCC(O)(C#N)C[C]1CCC1 + hydrogen atom ([H]) | 412
- C-H: C#CCC(O)(C#N)CC1[CH]CC1 + hydrogen atom ([H]) | 421
- C-H: C#CCC(O)(C#N)CC1C[CH]C1 + hydrogen atom ([H]) | 419

**C#CCC(O)(C#N)COC(C)=O**

- C-C: [C]#C + [CH2]C(O)(C#N)COC(C)=O | 530
- C-C: C#C[CH2] + CC(=O)OC[C](O)C#N | 271
- C-O: C#CC[C](C#N)COC(C)=O + hydroxyl radical ([OH]) | 373
- C-C: C#CC[C](O)COC(C)=O + [C]#N | 457
- C-C: C#CC[C](O)C#N + [CH2]OC(C)=O | 331
- C-O: C#CCC([CH2])(O)C#N + CC([O])=O | 380
- C-O: C#CCC(O)(C#N)C[O] + acetyl radical (C[C]=O) | 423
- C-C: C#CCC(O)(C#N)CO[C]=O + methyl radical ([CH3]) | 408
- C-H: [C]#CCC(O)(C#N)COC(C)=O + hydrogen atom ([H]) | 560
- C-H: C#C[CH]C(O)(C#N)COC(C)=O + hydrogen atom ([H]) | 382
- O-H: C#CCC([O])(C#N)COC(C)=O + hydrogen atom ([H]) | 466
- C-H: C#CCC(O)(C#N)[CH]OC(C)=O + hydrogen atom ([H]) | 424
- C-H: C#CCC(O)(C#N)COC([CH2])=O + hydrogen atom ([H]) | 414

**C#CCC(O)C#N**

- C-C: [C]#C + [CH2]C(O)C#N | 529
- C-C: C#C[CH2] + N#C[CH]O | 280
- C-O: C#CC[CH]C#N + hydroxyl radical ([OH]) | 361
- C-C: C#CC[CH]O + [C]#N | 472
- C-H: [C]#CCC(O)C#N + hydrogen atom ([H]) | 560
- C-H: C#C[CH]C(O)C#N + hydrogen atom ([H]) | 385
- C-H: C#CC[C](O)C#N + hydrogen atom ([H]) | 365
- O-H: C#CCC([O])C#N + hydrogen atom ([H]) | 459